## Enthalpies of isomers of C6H12BClO4 (calculated, isolated molecules, 298.15 K, ±0.9 kJ/mol)

isomer: relative enthalpy (kJ/mol)
- CO[C@H]1O[C@H](Cl)CC[C@@H]1B(O)O: 0
- CO[C@H]1O[C@@H](Cl)CC[C@H]1B(O)O: 10
- CO[C@H]1O[C@@H](Cl)CC[C@@H]1B(O)O: 11
- CO[C@H]1O[C@H](Cl)CC[C@H]1B(O)O: 20